## Calculated proton affinities (isolated molecules, 298.15 K, ±3 kJ/mol)

### CC12CCC1SCO2

ion formed: atom, proton affinity (kJ/mol)
CC12CCC1[SH+]CO2: S, 842.7
CC12CCC1SC[OH+]2: O, 810.4

### CC12CCCSC1CCCC2([Si](C)(C)C)S(=O)(=O)Nc1cnsn1

CC12CCCSC1CCCC2([Si](C)(C)C)S(=O)(=O)Nc1cns[nH+]1: N, 883.6
CC12CCC[SH+]C1CCCC2([Si](C)(C)C)S(=O)(=O)Nc1cnsn1: S, 861.3
CC12CCCSC1CCCC2([Si](C)(C)C)S(=O)(=O)Nc1c[nH+]sn1: N, 857.1
CC12CCCSC1CCCC2([Si](C)(C)C)S(=O)(=[OH+])Nc1cnsn1: O, 831.8